# Conformers, computed (gas phase, atoms numbered as in the SMILES, hydrogens last, ±0.1 kcal/mol)

## CNNc1nnon1

conformer: shape | ΔE (kcal/mol)
- 1: C1-N2-N3-C4 -150°; N2-N3-C4-N5 -168° | 0.00
- 2: C1-N2-N3-C4 -145°; N2-N3-C4-N5 45° | 0.65

## O=[N+]([O-])c1cccc(CCS)c1

- 1: O1-N2-C4-C5 2°; C7-C8-C9-C10 103°; C8-C9-C10-S11 -66°; C9-C10-S11-H20 65° | 0.00
- 2: O1-N2-C4-C5 178°; C7-C8-C9-C10 -88°; C8-C9-C10-S11 178°; C9-C10-S11-H20 64° | 0.66
- 3: O1-N2-C4-C5 178°; C7-C8-C9-C10 -88°; C8-C9-C10-S11 -179°; C9-C10-S11-H20 -64° | 0.75
- 4: O1-N2-C4-C5 178°; C7-C8-C9-C10 -101°; C8-C9-C10-S11 64°; C9-C10-S11-H20 69° | 0.87
- 5: O1-N2-C4-C5 -1°; C7-C8-C9-C10 77°; C8-C9-C10-S11 64°; C9-C10-S11-H20 67° | 1.01

## O[C@H](COC(F)(F)F)[C@H](O)c1ccncc1

- 1: H17-O1-C2-C3 80°; O1-C2-C3-O4 172°; C2-C3-O4-C5 173°; C3-O4-C5-F6 57°; O1-C2-C9-O10 53°; hydrogen bond O1-H···O10 2.16 Å | 0.00
- 2: H17-O1-C2-C3 -48°; O1-C2-C3-O4 60°; C2-C3-O4-C5 -166°; C3-O4-C5-F6 -176°; O1-C2-C9-O10 60° | 0.67
- 3: H17-O1-C2-C3 173°; O1-C2-C3-O4 70°; C2-C3-O4-C5 -176°; C3-O4-C5-F6 -178°; O1-C2-C9-O10 -56° | 1.03
- 4: H17-O1-C2-C3 86°; O1-C2-C3-O4 170°; C2-C3-O4-C5 175°; C3-O4-C5-F6 -62°; O1-C2-C9-O10 48°; hydrogen bond O1-H···O10 2.08 Å | 1.07
- 5: H17-O1-C2-C3 -51°; O1-C2-C3-O4 64°; C2-C3-O4-C5 -179°; C3-O4-C5-F6 60°; O1-C2-C9-O10 -167° | 1.08

## CC(=O)Nc1cccc(Cc2ccc(Cl)cc2)c1

- 1: C1-C2-N4-C5 -176°; C2-N4-C5-C6 175°; C8-C9-C10-C11 -61°; C9-C10-C11-C12 -67° | 0.00
- 2: C1-C2-N4-C5 177°; C2-N4-C5-C6 178°; C8-C9-C10-C11 -73°; C9-C10-C11-C12 109° | 0.00
- 3: C1-C2-N4-C5 177°; C2-N4-C5-C6 -173°; C8-C9-C10-C11 67°; C9-C10-C11-C12 -117° | 0.02
- 4: C1-C2-N4-C5 177°; C2-N4-C5-C6 178°; C8-C9-C10-C11 -82°; C9-C10-C11-C12 -77° | 0.03
- 5: C1-C2-N4-C5 177°; C2-N4-C5-C6 0°; C8-C9-C10-C11 -123°; C9-C10-C11-C12 59° | 0.07

## C1CO[C@H]2CCNC[C@H]2C1

- 1: C5 on C4 equatorial; C8 on C9 axial; O3 on C4 axial; C10 on C9 equatorial | 0.00
- 2: differs in other angles | 5.40
- 3: differs in other angles | 6.19
- 4: differs in other angles | 7.30

## C1CO[C@H]2CCNC[C@@H]2C1

- 1: C5 on C4 equatorial; C8 on C9 equatorial; O3 on C4 equatorial; C10 on C9 equatorial | 0.00
- 2: differs in other angles | 6.14
- 3: differs in other angles | 6.55